Relaxed molecules, computed positions (Å). Atoms in no particular order

{"atoms": ["C", "H", "C", "H", "C", "H", "H", "H", "H", "H", "H", "C", "C", "C", "H", "H", "C", "H", "H", "C", "H", "H", "C", "C", "C", "C"],
 "positions": [[0.987, -0.363, -3.22], [3.797, 1.506, -2.954], [-2.881, -0.204, 3.217], [3.407, 1.036, -0.563], [2.948, 0.908, -2.657], [-3.318, 0.48, 3.928], [2.254, -0.086, 1.136], [1.254, -1.47, 0.72], [-4.309, 0.372, 1.616], [0.162, 1.399, 0.99], [2.253, 0.601, -4.665], [1.635, -0.122, -0.901], [0.157, 0.316, 1.065], [1.378, -0.397, 0.562], [-0.922, -1.384, 1.628], [-0.094, -1.201, -1.566], [0.765, -0.618, -1.873], [-2.104, 1.465, 1.988], [0.308, -0.76, -3.962], [-0.917, -0.299, 1.564], [-2.49, -1.117, 3.641], [-3.478, -1.224, 1.339], [2.725, 0.644, -1.308], [2.08, 0.402, -3.617], [-2.127, 0.385, 2.049], [-3.471, -0.268, 1.84]]}

Bonds of each atom but hydrogen, with their lengths:
C1: C17 1.389, H19 1.081, C24 1.392
C3: H6 1.079, H21 1.080, C25 1.510, C26 1.499
C5: H2 1.080, C23 1.393, C24 1.390
C12: C14 1.511, C17 1.396, C23 1.393
C13: H10 1.086, C14 1.501, C20 1.334
C14: H7 1.093, H8 1.092, C12 1.511, C13 1.501
C17: C1 1.389, C12 1.396, H16 1.083
C20: C13 1.334, H15 1.087, C25 1.472
C23: H4 1.083, C5 1.393, C12 1.393
C24: C1 1.392, C5 1.390, H11 1.081
C25: C3 1.510, H18 1.082, C20 1.472, C26 1.509
C26: C3 1.499, H9 1.078, H22 1.079, C25 1.509

Double bond: C13=C20
Aromatic bonds: C1:C17, C1:C24, C5:C23, C5:C24, C12:C17, C12:C23

SMILES: C(=C\C1CC1)/Cc1ccccc1

Atoms in the order of the SMILES: C13, C20, C25, C26, C3, C14, C12, C17, C1, C24, C5, C23

{"atoms": ["H", "F", "H", "F", "H", "C", "H", "N", "H", "C", "H", "O", "S", "C", "C", "H"],
 "positions": [[2.512, 0.36, 1.557], [-3.14, -0.531, -1.496], [2.165, -1.32, 1.071], [-1.224, -1.545, -1.786], [-1.802, 1.223, -0.136], [-1.211, 0.575, -0.783], [0.808, -0.265, -0.81], [0.835, 1.766, -0.197], [-2.064, -1.289, -0.006], [-1.921, -0.743, -0.936], [1.981, -0.823, 2.766], [2.008, 1.727, -0.483], [0.143, -0.087, 1.502], [0.191, 0.419, -0.227], [1.878, -0.507, 1.731], [-1.158, 1.038, -1.769]]}

Bonds of each atom but hydrogen, with their lengths:
F2: C10 1.358
F4: C10 1.361
C6: H5 1.090, C10 1.505, C14 1.516, H16 1.091
N8: O12 1.208, C14 1.493
C10: F2 1.358, F4 1.361, C6 1.505, H9 1.088
O12: N8 1.208
S13: C14 1.802, C15 1.800
C14: C6 1.516, H7 1.090, N8 1.493, S13 1.802
C15: H1 1.088, H3 1.086, H11 1.087, S13 1.800

Double bond: N8=O12

SMILES: CS[C@@H](CC(F)F)N=O

Atoms in the order of the SMILES: C15, S13, C14, C6, C10, F2, F4, N8, O12

{"atoms": ["H", "C", "H", "H", "O", "O", "O", "C", "C", "C", "H", "H", "H", "C", "C", "O", "C", "H", "S", "H"],
 "positions": [[0.418, -0.962, -1.958], [-0.334, -1.307, -1.247], [2.268, -5.028, -1.719], [0.041, 3.878, 2.191], [-1.702, 1.635, 1.947], [1.122, 0.811, -0.082], [-1.466, 3.045, -0.088], [1.72, -4.219, -1.301], [0.348, -2.201, -0.239], [-0.074, 0.83, 0.017], [-1.039, -1.919, -1.811], [1.153, 3.385, 0.876], [-1.707, -0.48, 0.217], [0.482, 3.04, 1.655], [1.108, -3.309, -0.799], [0.264, -2.028, 0.956], [-1.044, -0.146, -0.581], [-1.659, 0.409, -1.294], [-0.882, 2.205, 0.92], [0.983, 2.363, 2.341]]}

Bonds of each atom but hydrogen, with their lengths:
C2: H1 1.091, C9 1.510, H11 1.091, C17 1.515
O5: S19 1.432
O6: C10 1.200
O7: S19 1.436
C8: H3 1.063, C15 1.206
C9: C2 1.510, C15 1.456, O16 1.210
C10: O6 1.200, C17 1.500, S19 1.833
C14: H4 1.088, H12 1.084, S19 1.760, H20 1.086
C15: C8 1.206, C9 1.456
O16: C9 1.210
C17: C2 1.515, C10 1.500, H13 1.090, H18 1.093
S19: O5 1.432, O7 1.436, C10 1.833, C14 1.760

Double bonds: O5=S19, O6=C10, O7=S19, C9=O16
Triple bond: C8#C15

SMILES: C#CC(=O)CCC(=O)S(C)(=O)=O

Atoms in the order of the SMILES: C8, C15, C9, O16, C2, C17, C10, O6, S19, C14, O7, O5

{"atoms": ["H", "C", "H", "H", "H", "C", "C", "H", "C", "H", "H", "C", "H", "C", "C", "C", "N", "H"],
 "positions": [[2.311, -0.806, -0.371], [-0.994, -1.26, 0.566], [-0.415, 3.807, 1.874], [1.414, -1.874, -2.364], [0.818, -0.987, 1.662], [0.115, 3.495, 0.976], [0.279, 0.836, 0.835], [1.107, 3.941, 0.996], [0.204, 2.039, 0.903], [-2.376, -2.252, -0.691], [-0.417, 3.892, 0.113], [0.777, -1.619, -1.53], [-1.687, -1.202, 1.392], [0.371, -0.631, 0.728], [-1.387, -1.834, -0.575], [1.259, -1.038, -0.427], [-0.568, -1.919, -1.693], [-0.812, -2.59, -2.395]]}

Bonds of each atom but hydrogen, with their lengths:
C2: H13 1.080, C14 1.512, C15 1.336
C6: H3 1.088, H8 1.088, C9 1.461, H11 1.089
C7: C9 1.207, C14 1.474
C9: C6 1.461, C7 1.207
C12: H4 1.080, C16 1.337, N17 1.388
C14: C2 1.512, H5 1.095, C7 1.474, C16 1.513
C15: C2 1.336, H10 1.080, N17 1.388
C16: H1 1.079, C12 1.337, C14 1.513
N17: C12 1.388, C15 1.388, H18 1.001

Double bonds: C2=C15, C12=C16
Triple bond: C7#C9

SMILES: CC#CC1C=CNC=C1

Atoms in the order of the SMILES: C6, C9, C7, C14, C2, C15, N17, C12, C16

{"atoms": ["C", "Cl", "C", "O", "H", "C", "F", "O", "F"],
 "positions": [[-1.016, -0.911, -0.351], [-1.134, -2.328, -1.35], [0.424, -0.461, -0.068], [-1.952, -0.343, 0.116], [-0.109, 1.18, 1.298], [0.518, 0.987, 0.43], [0.108, 1.779, -0.591], [1.37, -1.179, -0.198], [1.792, 1.278, 0.714]]}

Bonds of each atom but hydrogen, with their lengths:
C1: Cl2 1.738, C3 1.535, O4 1.190
Cl2: C1 1.738
C3: C1 1.535, C6 1.534, O8 1.195
O4: C1 1.190
C6: C3 1.534, H5 1.088, F7 1.356, F9 1.337
F7: C6 1.356
O8: C3 1.195
F9: C6 1.337

Double bonds: C1=O4, C3=O8

SMILES: O=C(Cl)C(=O)C(F)F

Atoms in the order of the SMILES: O4, C1, Cl2, C3, O8, C6, F9, F7

{"atoms": ["H", "Cl", "Cl", "H", "C", "H", "C", "C", "H"],
 "positions": [[-1.159, -0.099, 1.201], [0.872, 1.912, 0.835], [1.46, -1.292, 1.145], [0.165, 1.17, -1.297], [-0.899, -0.151, 0.154], [0.613, -1.254, -1.064], [0.464, -0.695, -0.153], [0.193, 0.773, -0.294], [-1.709, -0.364, -0.526]]}

Bonds of each atom but hydrogen, with their lengths:
Cl2: C8 1.742
Cl3: C7 1.742
C5: H1 1.080, C7 1.499, C8 1.499, H9 1.079
C7: Cl3 1.742, C5 1.499, H6 1.079, C8 1.499
C8: Cl2 1.742, H4 1.079, C5 1.499, C7 1.499

SMILES: Cl[C@@H]1C[C@@H]1Cl

Atoms in the order of the SMILES: Cl2, C8, C5, C7, Cl3

{"atoms": ["C", "C", "H", "H", "S", "H", "C", "C", "C", "H", "H", "H", "C", "C", "H", "S", "H", "H", "H", "H", "H", "C", "H", "C", "H", "Si", "H", "H", "H", "H"],
 "positions": [[0.109, 0.93, -1.047], [0.066, -2.732, -1.459], [-3.217, 2.66, -0.598], [1.785, -2.767, 1.3], [-2.92, 1.457, 2.046], [1.907, 0.639, -1.99], [3.053, -2.152, -1.671], [1.154, 0.154, -1.372], [-1.668, 4.068, -0.372], [2.453, -1.134, 1.344], [-2.548, 0.124, 3.947], [0.038, 1.966, -1.365], [-1.703, 1.866, 0.776], [-1.924, 0.379, 3.093], [2.987, -2.097, -2.759], [-1.296, 0.352, -0.165], [-1.642, -0.527, 2.566], [-0.792, 2.226, 1.255], [0.285, -3.774, -1.219], [-2.102, 4.795, -1.042], [-0.062, -2.655, -2.539], [1.614, -1.735, 0.989], [0.71, -1.378, 1.48], [-2.275, 2.908, -0.124], [-0.725, 4.319, 0.096], [1.451, -1.625, -0.869], [-0.882, -2.472, -0.989], [3.88, -1.515, -1.355], [3.305, -3.18, -1.405], [-1.037, 0.901, 3.444]]}

Bonds of each atom but hydrogen, with their lengths:
C1: C8 1.342, H12 1.086, S16 1.757
C2: H19 1.091, H21 1.090, Si26 1.869, H27 1.090
S5: C13 1.806, C14 1.803
C7: H15 1.091, Si26 1.867, H28 1.091, H29 1.091
C8: C1 1.342, H6 1.088, Si26 1.872
C9: H20 1.080, C24 1.332, H25 1.082
C13: S5 1.806, S16 1.828, H18 1.090, C24 1.491
C14: S5 1.803, H11 1.088, H17 1.085, H30 1.087
S16: C1 1.757, C13 1.828
C22: H4 1.091, H10 1.091, H23 1.089, Si26 1.868
C24: H3 1.083, C9 1.332, C13 1.491
Si26: C2 1.869, C7 1.867, C8 1.872, C22 1.868

Double bonds: C1=C8, C9=C24

SMILES: C=C[C@@H](SC)S/C=C\[Si](C)(C)C

Atoms in the order of the SMILES: C9, C24, C13, S5, C14, S16, C1, C8, Si26, C22, C7, C2

{"atoms": ["C", "C", "C", "H", "H", "H", "H", "H", "C", "C", "C", "H", "H", "H", "C", "Cl", "H", "C", "S", "C", "H", "H"],
 "positions": [[0.049, 1.893, -1.349], [1.675, 0.09, -0.7], [-0.246, -0.962, 1.557], [1.386, -1.802, -1.578], [-2.059, -0.728, 4.187], [0.665, 2.633, -0.832], [0.58, -1.522, 1.135], [2.386, 0.795, -0.285], [-2.199, -0.84, 3.115], [0.248, 0.522, -0.691], [0.398, 1.864, -2.766], [-0.991, 2.202, -1.233], [0.938, 1.769, -4.964], [-0.857, -2.543, 2.767], [0.685, 1.81, -3.935], [-3.691, -1.82, 2.916], [-2.396, 0.131, 2.67], [-1.048, -1.522, 2.468], [-0.366, 0.699, 1.024], [2.086, -1.09, -1.162], [3.13, -1.366, -1.149], [-0.375, -0.216, -1.196]]}

Bonds of each atom but hydrogen, with their lengths:
C1: H6 1.093, C10 1.534, C11 1.460, H12 1.091
C2: H8 1.084, C10 1.491, C20 1.332
C3: H7 1.083, C18 1.337, S19 1.749
C9: H5 1.087, Cl16 1.796, H17 1.086, C18 1.486
C10: C1 1.534, C2 1.491, S19 1.830, H22 1.090
C11: C1 1.460, C15 1.205
C15: C11 1.205, H13 1.060
Cl16: C9 1.796
C18: C3 1.337, C9 1.486, H14 1.081
S19: C3 1.749, C10 1.830
C20: C2 1.332, H4 1.082, H21 1.080

Double bonds: C2=C20, C3=C18
Triple bond: C11#C15

SMILES: C#CC[C@@H](C=C)S/C=C\CCl

Atoms in the order of the SMILES: C15, C11, C1, C10, C2, C20, S19, C3, C18, C9, Cl16